**Calculated enthalpies of isomers of C12H11NO4S2 (isolated molecules, 298.15 K, ±0.3 kcal/mol)**

isomer: enthalpy above the lowest of these (kcal/mol)
O=C[C@H](O)[C@]1(Sc2ncsc2Cc2ccoc2)CO1: 2.0
O=C[C@H](O)[C@@]1(Sc2ncsc2Cc2ccoc2)CO1: 0.0